Calculated positions (Å) and forces (meV/Å, ±9), one bond to hydrogen stretched or pressed. Atoms in the order of the SMILES, hydrogens last

molecule,bond,relaxed length (Å),length (Å),"force on H, away from its neighbour (meV/Å)",energy above the relaxed shape (meV)
COC=C=CBr,C3–H10,1.081,1.296,-4196,553
C1CC([C@H]2C[C@@H]2[C@H]2CO2)C1,C10–H24,1.089,0.959,6363,364

**COC=C=CBr**

11
positions, forces
C -1.673 -0.138 -0.234 29 15 -73
O -1.212 -0.387 1.087 213 -35 264
C 0.120 -0.229 1.250 1010 -780 3431
C 0.973 0.162 0.329 -33 -75 278
C 1.850 0.513 -0.562 19 -19 -2
Br 2.738 -0.755 -1.676 -6 3 5
H -2.743 -0.312 -0.220 -12 -7 18
H -1.462 0.891 -0.524 -1 10 6
H -1.188 -0.813 -0.939 4 -4 0
H 0.497 -0.499 2.460 -1224 875 -3917
H 2.163 1.524 -0.769 1 16 -9

**C1CC([C@H]2C[C@@H]2[C@H]2CO2)C1**

24
positions, forces
C 1.206 0.340 -2.836 -35 -65 56
C 1.203 -0.931 -1.958 37 -30 -11
C 0.913 -0.030 -0.734 -48 -76 -66
C -0.011 -0.530 0.329 -17 -17 -14
C 0.531 -1.307 1.498 35 -2 -4
C 0.011 0.092 1.692 -13 17 5
C -1.259 0.296 2.442 -19 14 -19
C -2.440 0.881 1.809 -1 -8 31
O -2.360 -0.528 2.055 7 4 1
C 0.407 1.050 -1.720 -1334 -5827 -1238
H 2.209 0.755 -2.926 -1 12 3
H 0.758 0.279 -3.824 -4 -9 -18
H 2.098 -1.550 -1.939 -7 -10 -2
H 0.339 -1.559 -2.179 4 9 2
H 1.856 0.292 -0.286 22 23 11
H -0.988 -0.851 -0.016 13 6 5
H 1.600 -1.459 1.549 -11 -4 4
H -0.076 -2.113 1.882 -6 -2 6
H 0.751 0.865 1.858 2 -3 1
H -1.161 0.404 3.517 3 -3 18
H -3.174 1.405 2.407 4 -8 -2
H -2.381 1.159 0.765 3 3 -26
H -0.667 0.943 -1.880 -20 -101 -20
H 0.608 1.968 -1.530 1384 6078 1277